## Isomers of C8H15BrS, calculated (gas phase, 298.15 K, ±0.5 kcal/mol)

isomer,relative enthalpy (kcal/mol)
CS[C@]1(Br)C[C@@H](C(C)C)C1,0.0
CSCC[C@@H](Br)C1CCC1,4.0